Electron affinities of radicals (computed, gas phase, 298.15 K, from a machine-learned potential, ±0.03 eV):

| radical | anion | electron affinity (eV) |
| --- | --- | --- |
| COC12CCCCC(C[NH])C1C2 | COC12CCCCC(C[NH-])C1C2 | 0.835 |
| COC12CCC(C(C)(C)C(F)F)C1OC[N]C2 | COC12CCC(C(C)(C)C(F)F)C1OC[N-]C2 | 1.569 |
| COC12CCCC1(S(C)(=O)=O)CC[N]2 | COC12CCCC1(S(C)(=O)=O)CC[N-]2 | 1.924 |
| [CH2]S(=O)(=O)C12CCCC1(OC)NCC2 | [CH2-]S(=O)(=O)C12CCCC1(OC)NCC2 | 2.144 |